Bond dissociation enthalpy by substituent (computed, gas phase, 298.15 K, ±0.6 kcal/mol)

substituent	molecule	product	bond dissociation enthalpy (kcal/mol)
4-cyanophenyl	N#CCC(c1ccccc1)c1ccc(C#N)cc1	N#CC[CH]c1ccc(C#N)cc1 + [c]1ccccc1	90.3
mercapto	N#CCC(S)c1ccccc1	N#CC[CH]S + [c]1ccccc1	96.8
methoxy	COC(CC#N)c1ccccc1	CO[CH]CC#N + [c]1ccccc1	100.2
2-hydroxyethyl	N#CCC(CCO)c1ccccc1	N#CC[CH]CCO + [c]1ccccc1	101.7
methyl	CC(CC#N)c1ccccc1	C[CH]CC#N + [c]1ccccc1	102.2
benzyl	N#CCC(Cc1ccccc1)c1ccccc1	N#CC[CH]Cc1ccccc1 + [c]1ccccc1	103.1
H	N#CCCc1ccccc1	[CH2]CC#N + [c]1ccccc1	103.8
difluoromethyl	N#CCC(c1ccccc1)C(F)F	N#CC[CH]C(F)F + [c]1ccccc1	103.9

substituent	molecule	product	bond dissociation enthalpy (kcal/mol)
methylsulfonyl	CS(=O)(=O)CNCC(N)=O	CS(=O)(=O)CN[CH]C(N)=O + [H]	84.3
carbamoyl	NC(=O)CNCC(N)=O	NC(=O)[CH]NCC(N)=O + [H]	85.2
acetyl	CC(=O)CNCC(N)=O	CC(=O)CN[CH]C(N)=O + [H]	86.0
benzyl	NC(=O)CNCCc1ccccc1	NC(=O)[CH]NCCc1ccccc1 + [H]	86.5
phenyl	NC(=O)CNCc1ccccc1	NC(=O)[CH]NCc1ccccc1 + [H]	86.8
carboxy	NC(=O)CNCC(=O)O	NC(=O)[CH]NCC(=O)O + [H]	86.9
ethynyl	C#CCNCC(N)=O	C#CCN[CH]C(N)=O + [H]	87.7
fluoro	NC(=O)CNCF	NC(=O)[CH]NCF + [H]	88.4

substituent	molecule	product	bond dissociation enthalpy (kcal/mol)
methylsulfonyl	CS(=O)(=O)CC(O)CC1CC1	CS(=O)(=O)C[CH]CC1CC1 + [OH]	95.7
isopropyl	CC(C)CC(O)CC1CC1	CC(C)C[CH]CC1CC1 + [OH]	96.2
ethyl	CCCC(O)CC1CC1	CCC[CH]CC1CC1 + [OH]	96.6
fluoro	OC(CF)CC1CC1	[OH] + FC[CH]CC1CC1	96.9
phenyl	OC(Cc1ccccc1)CC1CC1	[OH] + [CH](Cc1ccccc1)CC1CC1	97.3
ethynyl	C#CCC(O)CC1CC1	C#CC[CH]CC1CC1 + [OH]	97.7
acetyl	CC(=O)CC(O)CC1CC1	CC(=O)C[CH]CC1CC1 + [OH]	97.8
hydroxy	OCC(O)CC1CC1	OC[CH]CC1CC1 + [OH]	98.0